Conformers, calculated (isolated molecules, atoms numbered as in the SMILES, hydrogens last, ±0.4 kJ/mol)

**CC(=O)[C@H]1C[C@H](C2CC2)OC1=O**

| conformer | shape | energy above the lowest (kJ/mol) |
| --- | --- | --- |
| 1 | C1-C2-C4-C5 170°; C5-C6-C7-C8 161° | 0.0 |
| 2 | C1-C2-C4-C5 169°; C5-C6-C7-C8 -81° | 2.3 |
| 3 | C1-C2-C4-C5 169°; C5-C6-C7-C8 -153° | 4.4 |
| 4 | C1-C2-C4-C5 170°; C5-C6-C7-C8 164° | 4.9 |

**CC(=O)[C@H]1C[C@@H](C2CC2)OC1=O**

| conformer | shape | energy above the lowest (kJ/mol) |
| --- | --- | --- |
| 1 | C1-C2-C4-C5 170°; C5-C6-C7-C8 -92° | 0.0 |
| 2 | C1-C2-C4-C5 169°; C5-C6-C7-C8 150° | 1.8 |
| 3 | C1-C2-C4-C5 171°; C5-C6-C7-C8 -28° | 3.1 |
| 4 | C1-C2-C4-C5 -81°; C5-C6-C7-C8 79° | 8.9 |

**CP(C)[C@H]1CO[C@H]2[C@@H]1[C@@H]2C(F)(F)F**

| conformer | shape | energy above the lowest (kJ/mol) |
| --- | --- | --- |
| 1 | C1-P2-C4-C5 -72°; C8-C9-C10-F11 -36° | 0.0 |
| 2 | C1-P2-C4-C5 60°; C8-C9-C10-F11 84° | 0.6 |
| 3 | C1-P2-C4-C5 174°; C8-C9-C10-F11 -157° | 2.1 |
| 4 | C1-P2-C4-C5 -177°; C8-C9-C10-F11 83° | 7.7 |
| 5 | C1-P2-C4-C5 49°; C8-C9-C10-F11 -157° | 10.8 |